Conformers (computed, gas phase, atoms numbered as in the SMILES, hydrogens last, from a machine-learned potential, ±0.1 kcal/mol)

NC(=O)/C=C/c1cccs1:

conformer  shape                                                   ΔE (kcal/mol)
1          H11-N1-C2-O3 -2°; N1-C2-C4-C5 -180°; C4-C5-C6-C7 -179°  0.00
2          H11-N1-C2-O3 -3°; N1-C2-C4-C5 180°; C4-C5-C6-C7 1°      1.31
3          H11-N1-C2-O3 -156°; N1-C2-C4-C5 21°; C4-C5-C6-C7 -178°  1.90

N/C=C/C(=O)O:

conformer  shape                                                    ΔE (kcal/mol)
1          H7-N1-C2-C3 14°; C2-C3-C4-O5 0°; C3-C4-O6-H11 -180°      0.00
2          H7-N1-C2-C3 -14°; C2-C3-C4-O5 -179°; C3-C4-O6-H11 -180°  0.57
3          H7-N1-C2-C3 12°; C2-C3-C4-O5 0°; C3-C4-O6-H11 1°         5.31

N/C=C/C(F)F:

conformer  shape                              ΔE (kcal/mol)
1          H7-N1-C2-C3 18°; C2-C3-C4-F5 121°  0.00
2          H7-N1-C2-C3 20°; C2-C3-C4-F5 7°    0.92

N/C=C\C(F)F:

conformer  shape                              ΔE (kcal/mol)
1          H7-N1-C2-C3 -25°; C2-C3-C4-F5 44°  0.00
2          H7-N1-C2-C3 -19°; C2-C3-C4-F5 13°  0.09